Conformers, calculated (isolated molecules, atoms numbered as in the SMILES, hydrogens last, ±0.004 eV):

ONCN[C@@H]1C[C@@H]2CCCO[C@@H]2C1

conformer	shape	relative energy (eV)
1	H14-O1-N2-C3 -126°; O1-N2-C3-N4 -51°; N2-C3-N4-C5 -59°; C3-N4-C5-C6 -71°; C6 on C7 equatorial; C13 on C12 axial	0.000
2	H14-O1-N2-C3 -124°; O1-N2-C3-N4 -53°; N2-C3-N4-C5 -65°; C3-N4-C5-C6 -169°; C6 on C7 equatorial; C13 on C12 axial	0.018
3	H14-O1-N2-C3 124°; O1-N2-C3-N4 52°; N2-C3-N4-C5 56°; C3-N4-C5-C6 177°	0.022
4	H14-O1-N2-C3 127°; O1-N2-C3-N4 -74°; N2-C3-N4-C5 -56°; C3-N4-C5-C6 -68°	0.052
5	H14-O1-N2-C3 -123°; O1-N2-C3-N4 -60°; N2-C3-N4-C5 176°; C3-N4-C5-C6 -175°	0.063

ONCN[C@@H]1C[C@@H]2CCCO[C@H]2C1

conformer	shape	relative energy (eV)
1	H14-O1-N2-C3 41°; O1-N2-C3-N4 -52°; N2-C3-N4-C5 152°; C3-N4-C5-C6 -173°; C6 on C7 equatorial; C13 on C12 equatorial; hydrogen bond O1-H···N4 2.11 Å	0.000
2	H14-O1-N2-C3 -126°; O1-N2-C3-N4 -73°; N2-C3-N4-C5 85°; C3-N4-C5-C6 -177°; C6 on C7 equatorial; C13 on C12 equatorial	0.000
3	H14-O1-N2-C3 -123°; O1-N2-C3-N4 -170°; N2-C3-N4-C5 177°; C3-N4-C5-C6 -70°; C6 on C7 equatorial; C13 on C12 equatorial	0.001
4	H14-O1-N2-C3 -124°; O1-N2-C3-N4 -170°; N2-C3-N4-C5 172°; C3-N4-C5-C6 -172°; C6 on C7 equatorial; C13 on C12 equatorial	0.016
5	H14-O1-N2-C3 -128°; O1-N2-C3-N4 74°; N2-C3-N4-C5 -177°; C3-N4-C5-C6 -70°; C6 on C7 equatorial; C13 on C12 equatorial	0.024